Reaction thermochemistry, computed (gas phase, 298.15 K, machine-learned potential, ±0.6 kcal/mol)

reaction                                                                 type                                                 ΔH (kcal/mol)  ΔG (kcal/mol)
CC(=O)C=COC(C)=O + C#N ⇌ CC(=O)OC=CC(C)(O)C#N                            addition of hydrogen cyanide to the carbonyl group   -7.1           4.4
O=C(CCl)OCBr + O ⇌ O=C(O)CCl + OCBr                                      hydrolysis of the C(=O)-O bond                       0.2            -1.3
C#CCC(O)(C#N)CCF + O ⇌ C#CCC(O)(CCF)C(N)=O                               addition of water to the C≡N bond                    -22.2          -10.7
COc1csnc1C#N + ClCl ⇌ N#Cc1nscc1OCCl + Cl                                chlorination of a saturated carbon                   -29.0          -28.3
CSc1ccccc1C(C)(C)C + OO ⇌ CS(=O)c1ccccc1C(C)(C)C + O                     oxidation of the sulfur atom with hydrogen peroxide  -51.4          -49.5
N#CCCc1cccc(C2CC2)c1 + [H][H] ⇌ CC(C)c1cccc(CCC#N)c1                     opening of the three-membered ring with hydrogen     -36.4          -28.5
CSC(Cl)CO ⇌ CSC(Cl)C=O + [H][H]                                          loss of hydrogen from the alcohol                    21.2           12.2
CCS(=O)(=O)NCCc1ccccc1 + ClCl ⇌ CCS(=O)(=O)NCCc1cccc(Cl)c1 + Cl          chlorination of the aromatic ring                    -29.4          -28.7
Clc1cn[nH]n1 + O[N+](=O)[O-] ⇌ O=[N+]([O-])c1n[nH]nc1Cl + O              nitration of the aromatic ring with nitric acid      -19.6          -18.3
CC(C)C1CCC(N(C)C)CC1 + C ⇌ CC1CCC(N(C)C)CC1 + CCC                        exchange of groups with methane                      2.6            0.8
CC(N)(C#N)c1ccccc1 + O[N+](=O)[O-] ⇌ CC(N)(C#N)c1ccccc1[N+](=O)[O-] + O  nitration of the aromatic ring with nitric acid      -23.8          -22.0